Geometry of COCO[SiH2]COC, C4H12O3Si (calculated, isolated molecules, Å, at the energy minimum)

20
COCO[SiH2]COC C4H12O3Si
C -0.5920 -1.9739 -0.6397
C 0.4310 1.0559 0.9554
H -1.1388 -1.0708 -0.3687
C -1.4578 0.7992 2.3102
H -2.5433 0.8326 2.2779
C 0.9343 -0.9115 -2.0592
H -0.6018 -2.6728 0.1909
H 2.0079 -0.8824 -2.2481
H -1.0658 -2.4391 -1.5079
Si 0.9946 1.4426 -0.7896
O -0.9857 1.0836 1.0132
H 0.4064 -1.3562 -2.9062
O 0.7721 -1.6871 -0.9155
H -1.0937 1.5385 3.0299
H 0.8128 0.0750 1.2673
H -1.1339 -0.1945 2.6356
H 2.4752 1.4093 -0.7800
H 0.4947 2.7634 -1.1959
H 0.8597 1.7991 1.6445
O 0.4240 0.3891 -1.9141

Rotational constants (GHz): 2.151, 1.214, 0.867